Computed isomers (isolated molecules, 298.15 K)

C6H6O2 (±0.18 kcal/mol)

isomer: relative enthalpy (kcal/mol)
- C#C/C=C\CC(=O)O: 0.0
- C#C/C=C/CC(=O)O: 0.9

C14H18O (±0.2 kcal/mol)

- CC(=O)C/C=C\c1cccc(C(C)C)c1: 0.3
- CC(=O)C/C=C/c1cccc(C(C)C)c1: 0.0

C11H20N2O2 (±0.2 kcal/mol)

- C=C[C@@]12CN[C@]1(N(C)C)O[C@H](OCC)C2: 0.0
- C=C[C@@]12CN[C@@]1(N(C)C)O[C@H](OCC)C2: 46.8
- C=C[C@@]12CN[C@]1(N(C)C)O[C@@H](OCC)C2: 2.6

C4H9N5O (±0.5 kcal/mol)

- NCCCOc1nn[nH]n1: 11.5
- CNc1nc(N)c(NO)[nH]1: 10.2
- NC[C@@H](O)Cc1nn[nH]n1: 0.0
- CCOc1n[nH]nc1NN: 22.9
- COc1cnn(CNN)n1: 27.0